Reaction enthalpies from bond strengths, calculated (gas phase, 298.15 K, bond dissociation enthalpies in kJ/mol, ±2 kJ/mol)

COCN=CCN(C)C + hydrogen sulfide (S) → CN(C)CC=NCS + methanol (CO)
Broken: C-O in COCN=CCN(C)C 318.6, S-H in hydrogen sulfide (S) 380.5
Formed: C-S in CN(C)CC=NCS 262.7, O-H in methanol (CO) 438.1
ΔH = 699.1 - 700.8 = -1.7 kJ/mol